Bonds broken and formed, calculated (isolated molecules, 298.15 K, bond dissociation enthalpies in kJ/mol, ±2 kJ/mol)

CSCC(=O)C=[N+]=[N-] + F → CF + [N-]=[N+]=CC(=O)CS
Broken: C-S in CSCC(=O)C=[N+]=[N-] 312.9, F-H in F 570.3
Formed: C-F in CF 461.5, S-H in [N-]=[N+]=CC(=O)CS 363.9
ΔH = 883.2 - 825.4 = 57.8 kJ/mol

CC(=O)CCC(=O)Cl + [H][H] → CC(C)=O + CC(=O)Cl
Broken: C-C in CC(=O)CCC(=O)Cl 340.2, H-H in [H][H] 435.4
Formed: C-H in CC(C)=O 403.2, C-H in CC(=O)Cl 409.8
ΔH = 775.6 - 813.0 = -37.4 kJ/mol

CC(=O)C=CCCN + O → NCCC=CC(=O)O + C
Broken: C-C in CC(=O)C=CCCN 350.8, O-H in O 496.4
Formed: C-O in NCCC=CC(=O)O 454.6, C-H in C 438.0
ΔH = 847.2 - 892.6 = -45.4 kJ/mol

CC(=O)N1CCCC1 + C → CC + O=CN1CCCC1
Broken: C-C in CC(=O)N1CCCC1 366.0, C-H in C 438.0
Formed: C-C in CC 376.5, C-H in O=CN1CCCC1 392.3
ΔH = 804.0 - 768.8 = 35.2 kJ/mol